Reaction energies (calculated, isolated molecules, 298.15 K, ±2 to 4 kJ/mol)

reaction	type	reaction enthalpy (kJ/mol)	ΔG (kJ/mol)	log10 K
NC(=O)c1cccc(OCC=O)c1 + water (O) -> NC(=O)c1cccc(OCC(O)O)c1	hydration of the carbonyl group	-36.9	13.5	-2.4
NC(=O)c1cccc(OCC=O)c1 + methane (C) -> acetaldehyde (CC=O) + COc1cccc(C(N)=O)c1	exchange of groups with methane	6.1	-0.9	0.2
NC(=O)c1cccc(OCC=O)c1 + hydroxylamine (NO) -> NC(=O)c1cccc(OCC=NO)c1 + water (O)	oxime formation	-57.3	-49.4	8.6
NC(=O)c1cccc(OCC=O)c1 + methanol (CO) -> COC(O)COc1cccc(C(N)=O)c1	addition of methanol to the carbonyl group	-55.7	1.1	-0.2
N#Cc1ccccc1CN + water (O) -> NCc1ccccc1C(N)=O	addition of water to the C≡N bond	-77.2	-25.7	4.5
N#Cc1ccccc1CN + methane (C) -> hydrogen cyanide (C#N) + Cc1ccccc1CN	exchange of groups with methane	42.7	40.9	-7.2
N#Cc1ccccc1CN + chlorine (ClCl) -> N#Cc1ccccc1C(N)Cl + hydrogen chloride (Cl)	chlorination of a saturated carbon	-134.4	-131.4	23.0
N#Cc1ccccc1CN + nitric acid (O[N+](=O)[O-]) -> N#Cc1cccc([N+](=O)[O-])c1CN + water (O)	nitration of the aromatic ring with nitric acid	-107.9	-100.8	17.7
CCc1cccc2ccc(C=O)cc12 + nitric acid (O[N+](=O)[O-]) -> CCc1cccc2c([N+](=O)[O-])cc(C=O)cc12 + water (O)	nitration of the aromatic ring with nitric acid	-105.7	-100.0	17.5
CCc1cccc2ccc(C=O)cc12 + water (O) -> CCc1cccc2ccc(C(O)O)cc12	hydration of the carbonyl group	-12.3	35.1	-6.1
CCc1cccc2ccc(C=O)cc12 + nitric acid (O[N+](=O)[O-]) -> CCc1cccc2cc([N+](=O)[O-])c(C=O)cc12 + water (O)	nitration of the aromatic ring with nitric acid	-103.5	-97.6	17.1
CCc1cccc2ccc(C=O)cc12 + chlorine (ClCl) -> CCc1cccc2c(Cl)cc(C=O)cc12 + hydrogen chloride (Cl)	chlorination of the aromatic ring	-119.9	-117.6	20.6
CC(=O)Oc1ccc(C(=O)O)nn1 + methylamine (CN) -> CNC(=O)c1ccc(OC(C)=O)nn1 + water (O)	condensation of the acid with methylamine	-44.2	-43.0	7.5
CC(=O)Oc1ccc(C(=O)O)nn1 + chlorine (ClCl) -> O=C(CCl)Oc1ccc(C(=O)O)nn1 + hydrogen chloride (Cl)	chlorination of a saturated carbon	-91.2	-87.3	15.3
CC(=O)Oc1ccc(C(=O)O)nn1 + water (O) -> acetic acid (CC(=O)O) + O=C(O)c1ccc(O)nn1	hydrolysis of the C(=O)-O bond	-35.0	-39.7	7.0
CC(=O)Oc1ccc(C(=O)O)nn1 + nitric acid (O[N+](=O)[O-]) -> CC(=O)Oc1cc([N+](=O)[O-])c(C(=O)O)nn1 + water (O)	nitration of the aromatic ring with nitric acid	-69.4	-63.9	11.2
CCc1cocc1OC(C)=O + chlorine (ClCl) -> CCc1coc(Cl)c1OC(C)=O + hydrogen chloride (Cl)	chlorination of the aromatic ring	-106.0	-103.9	18.2
CCc1cocc1OC(C)=O + chlorine (ClCl) -> CCc1cocc1OC(=O)CCl + hydrogen chloride (Cl)	chlorination of a saturated carbon	-94.5	-89.7	15.7
CCc1cocc1OC(C)=O + nitric acid (O[N+](=O)[O-]) -> CCc1c(OC(C)=O)coc1[N+](=O)[O-] + water (O)	nitration of the aromatic ring with nitric acid	-111.2	-104.5	18.3
CCc1cocc1OC(C)=O + chlorine (ClCl) -> CCc1c(OC(C)=O)coc1Cl + hydrogen chloride (Cl)	chlorination of the aromatic ring	-115.0	-113.0	19.8
NCc1ccc2c(-c3ccccc3)c[nH]c2c1 + chlorine (ClCl) -> NCc1ccc2c(-c3cccc(Cl)c3)c[nH]c2c1 + hydrogen chloride (Cl)	chlorination of the aromatic ring	-124.3	-121.8	21.3
NCc1ccc2c(-c3ccccc3)c[nH]c2c1 + methane (C) -> methylamine (CN) + Cc1ccc2c(-c3ccccc3)c[nH]c2c1	exchange of groups with methane	17.8	7.4	-1.3
NCc1ccc2c(-c3ccccc3)c[nH]c2c1 + chlorine (ClCl) -> NC(Cl)c1ccc2c(-c3ccccc3)c[nH]c2c1 + hydrogen chloride (Cl)	chlorination of a saturated carbon	-144.0	-139.5	24.4
NCc1ccc2c(-c3ccccc3)c[nH]c2c1 + nitric acid (O[N+](=O)[O-]) -> NCc1ccc2c(-c3cccc([N+](=O)[O-])c3)c[nH]c2c1 + water (O)	nitration of the aromatic ring with nitric acid	-129.9	-123.2	21.6
NCC=CC(=O)O + methanol (CO) -> COC(=O)C=CCN + water (O)	esterification with methanol	-21.1	-16.1	2.8
NCC=CC(=O)O + hydrogen bromide (Br) -> NCCC(Br)C(=O)O	addition of hydrogen bromide to the C=C bond	-54.8	-5.8	1.0
NCC=CC(=O)O + hydrogen bromide (Br) -> NCC(Br)CC(=O)O	addition of hydrogen bromide to the C=C bond	-68.2	-17.7	3.1
NCC=CC(=O)O + water (O) -> NCCC(O)C(=O)O	addition of water to the C=C bond	-49.8	1.3	-0.2
CS(=O)(=O)C1C=N1 + chlorine (ClCl) -> CS(=O)(=O)C1(Cl)C=N1 + hydrogen chloride (Cl)	chlorination of a saturated carbon	-113.1	-110.1	19.3
CS(=O)(=O)C1C=N1 + chlorine (ClCl) -> O=S(=O)(CCl)C1C=N1 + hydrogen chloride (Cl)	chlorination of a saturated carbon	-94.9	-92.7	16.2
CS(=O)(=O)C1C=N1 + hydrogen ([H][H]) -> CS(=O)(=O)C1CN1	hydrogenation of the C=N bond	-151.1	-112.0	19.6